Computed positions (Å), relaxed molecules. Atoms in no particular order

Positions:
C1 0.440 0.031 -0.032
H2 -0.067 -0.224 2.090
H3 1.405 -3.136 -0.621
H4 2.485 -1.886 -0.015
H5 -0.523 4.482 -1.028
H6 0.013 -2.941 1.283
C7 -0.044 2.445 -0.553
H8 1.415 -0.725 -1.850
H9 1.379 0.489 0.290
C10 -2.133 3.151 -1.525
C11 0.680 -2.085 1.175
H12 -2.089 -0.201 -1.051
C13 -0.869 3.457 -1.036
H14 -2.776 3.933 -1.900
H15 -1.179 -0.988 0.967
C16 1.630 -2.152 2.338
C17 0.778 -1.072 -1.038
C18 -0.127 -0.768 1.150
F19 2.431 -1.047 2.370
C20 1.436 -2.145 -0.172
H21 -0.146 -1.455 -1.479
H22 2.282 -3.027 2.321
H23 0.940 2.688 -0.172
H24 -3.547 1.579 -1.903
C25 -0.462 1.116 -0.551
C26 -2.564 1.828 -1.527
C27 -1.736 0.822 -1.043
F28 0.947 -2.167 3.515

Bonds of each atom but hydrogen, with their lengths:
C1: H9 1.093, C17 1.531, C18 1.535, C25 1.503
C7: C13 1.392, H23 1.083, C25 1.393
C10: C13 1.389, H14 1.080, C26 1.391
C11: H6 1.091, C16 1.503, C18 1.545, C20 1.546
C13: H5 1.082, C7 1.392, C10 1.389
C16: C11 1.503, F19 1.365, H22 1.091, F28 1.361
C17: C1 1.531, H8 1.089, C20 1.528, H21 1.093
C18: C1 1.535, H2 1.088, C11 1.545, H15 1.090
F19: C16 1.365
C20: H3 1.088, H4 1.092, C11 1.546, C17 1.528
C25: C1 1.503, C7 1.393, C27 1.397
C26: C10 1.391, H24 1.082, C27 1.390
C27: H12 1.082, C25 1.397, C26 1.390
F28: C16 1.361

Aromatic bonds: C7:C13, C7:C25, C10:C13, C10:C26, C25:C27, C26:C27

SMILES: FC(F)[C@@H]1CC[C@@H](c2ccccc2)C1

Atoms in the order of the SMILES: F19, C16, F28, C11, C20, C17, C1, C25, C27, C26, C10, C13, C7, C18


Positions:
H1 3.124 0.626 -0.091
H2 -3.031 -1.760 1.910
C3 0.066 0.935 1.133
O4 0.996 1.259 1.853
C5 2.576 0.288 -0.964
C6 -3.082 -1.088 1.041
H7 3.145 -1.725 -0.702
H8 1.249 0.868 -2.525
H9 -0.660 -0.588 2.424
H10 0.392 2.919 -1.408
H11 0.010 -1.482 -0.146
H12 -3.580 -1.617 0.231
H13 -1.471 -2.311 -0.647
H14 -0.866 0.938 -0.640
H15 -1.780 0.745 2.136
H16 2.526 2.031 -2.191
H17 1.480 2.650 -0.046
C18 0.898 2.154 -0.821
C19 -0.975 -1.808 0.182
H20 -0.846 -2.529 1.002
H21 2.036 -1.375 -2.139
N22 -1.766 -0.657 0.599
C23 -1.074 0.071 1.650
N24 -0.090 1.348 -0.144
H25 -3.682 -0.221 1.310
C26 2.585 -1.005 -1.282
C27 1.824 1.335 -1.722

Bonds of each atom but hydrogen, with their lengths:
C3: O4 1.220, C23 1.521, N24 1.351
O4: C3 1.220
C5: H1 1.085, C26 1.332, C27 1.495
C6: H2 1.100, H12 1.088, N22 1.454, H25 1.088
C18: H10 1.089, H17 1.089, N24 1.444, C27 1.530
C19: H11 1.088, H13 1.089, H20 1.099, N22 1.458
N22: C6 1.454, C19 1.458, C23 1.454
C23: C3 1.521, H9 1.098, H15 1.090, N22 1.454
N24: C3 1.351, H14 1.008, C18 1.444
C26: C5 1.332, H7 1.081, H21 1.083
C27: C5 1.495, H8 1.092, H16 1.094, C18 1.530

Double bonds: C3=O4, C5=C26

SMILES: C=CCCNC(=O)CN(C)C

Atoms in the order of the SMILES: C26, C5, C27, C18, N24, C3, O4, C23, N22, C6, C19


Positions:
H1 0.854 2.466 1.711
H2 -1.692 -0.027 -0.273
H3 1.119 -1.368 -2.227
C4 -0.412 -3.110 -0.828
C5 0.775 0.883 0.360
H6 3.260 3.595 1.648
C7 -1.609 -1.104 -0.263
H8 -3.539 -1.388 0.626
C9 1.158 0.217 -0.875
H10 3.987 3.965 0.083
C11 -2.571 -3.257 0.209
C12 1.300 4.426 -0.137
C13 -3.694 -4.064 0.788
C14 -0.464 -1.714 -0.790
C15 -1.451 -3.881 -0.324
F16 -4.889 -3.568 0.444
H17 2.159 2.701 -1.057
C18 -2.654 -1.868 0.234
C19 1.170 2.111 0.734
H20 1.968 0.659 -1.440
H21 1.901 5.141 -0.699
F22 -3.662 -5.337 0.386
H23 0.456 -3.595 -1.251
H24 3.915 2.292 0.656
H25 -1.394 -4.959 -0.352
H26 1.135 4.837 0.861
H27 0.155 0.319 1.046
F28 -3.656 -4.076 2.128
C29 3.378 3.240 0.623
H30 0.332 4.330 -0.626
C31 2.012 3.077 -0.044
C32 0.652 -0.939 -1.348

Bonds of each atom but hydrogen, with their lengths:
C4: C14 1.397, C15 1.389, H23 1.081
C5: C9 1.454, C19 1.343, H27 1.083
C7: H2 1.080, C14 1.400, C18 1.387
C9: C5 1.454, H20 1.082, C32 1.348
C11: C13 1.499, C15 1.388, C18 1.392
C12: H21 1.090, H26 1.092, H30 1.089, C31 1.528
C13: C11 1.499, F16 1.339, F22 1.335, F28 1.341
C14: C4 1.397, C7 1.400, C32 1.469
C15: C4 1.389, C11 1.388, H25 1.080
F16: C13 1.339
C18: C7 1.387, H8 1.080, C11 1.392
C19: H1 1.086, C5 1.343, C31 1.499
F22: C13 1.335
F28: C13 1.341
C29: H6 1.091, H10 1.090, H24 1.090, C31 1.529
C31: C12 1.528, H17 1.090, C19 1.499, C29 1.529
C32: H3 1.084, C9 1.348, C14 1.469

Double bonds: C5=C19, C9=C32
Aromatic bonds: C4:C14, C4:C15, C7:C14, C7:C18, C11:C15, C11:C18

SMILES: CC(C)/C=C\C=C/c1ccc(C(F)(F)F)cc1

Atoms in the order of the SMILES: C12, C31, C29, C19, C5, C9, C32, C14, C7, C18, C11, C13, F16, F22, F28, C15, C4


Positions:
H1 1.176 0.618 0.566
C2 0.805 0.557 -0.452
C3 -2.194 -1.526 -0.029
H4 -1.281 -1.334 3.779
H5 -0.673 -0.232 -1.711
H6 -1.619 -2.555 2.474
H7 0.009 1.356 -3.021
H8 1.695 1.595 -3.661
C9 -0.691 -0.671 1.749
C10 -1.114 -0.815 0.331
C11 0.369 -1.588 2.307
H12 0.726 -2.368 1.652
H13 1.107 -1.170 2.974
H14 -2.819 -2.017 0.702
H15 -2.472 -1.618 -1.070
C16 -1.053 -1.691 2.786
C17 1.253 2.718 -1.792
H18 2.658 1.070 -1.448
C19 1.030 1.636 -2.811
H20 -0.638 0.353 2.095
H21 2.064 3.413 -1.950
C22 -0.312 -0.142 -0.692
C23 1.597 1.282 -1.469
H24 0.379 3.128 -1.309

Bonds of each atom but hydrogen, with their lengths:
C2: H1 1.085, C22 1.339, C23 1.479
C3: C10 1.342, H14 1.080, H15 1.081
C9: C10 1.487, C11 1.509, C16 1.499, H20 1.082
C10: C3 1.342, C9 1.487, C22 1.464
C11: C9 1.509, H12 1.079, H13 1.079, C16 1.504
C16: H4 1.080, H6 1.079, C9 1.499, C11 1.504
C17: C19 1.503, H21 1.080, C23 1.512, H24 1.079
C19: H7 1.079, H8 1.080, C17 1.503, C23 1.499
C22: C2 1.339, H5 1.085, C10 1.464
C23: C2 1.479, C17 1.512, H18 1.082, C19 1.499

Double bonds: C2=C22, C3=C10

SMILES: C=C(/C=C/C1CC1)C1CC1

Atoms in the order of the SMILES: C3, C10, C22, C2, C23, C17, C19, C9, C16, C11